**Computed reaction enthalpies from bond strengths (isolated molecules, 298.15 K, bond dissociation enthalpies in kJ/mol, from a machine-learned potential, ±2 kJ/mol)**

C=C(O)CC(=O)O + OO -> O + C=C(O)CC(=O)OO: ΔH -16 kJ/mol
  broken: H-O in C=C(O)CC(=O)O 465, O-O in OO 210
  formed: H-O in O 496, O-O in C=C(O)CC(=O)OO 195

C=C(O)CC(=O)OC + O -> OO + C=CCC(=O)OC: ΔH 297 kJ/mol
  broken: O-C in C=C(O)CC(=O)OC 468, O-H in O 496
  formed: O-O in OO 210, C-H in C=CCC(=O)OC 457

C=C(O)CC(C)=O + OO -> C=C(O)CO + CC(=O)O: ΔH -288 kJ/mol
  broken: C-C in C=C(O)CC(C)=O 302, O-O in OO 210
  formed: C-O in C=C(O)CO 343, C-O in CC(=O)O 457

C=C(O)CC1CCC1 + F -> OC(=CF)CC1CCC1 + [H][H]: ΔH 90 kJ/mol
  broken: C-H in C=C(O)CC1CCC1 474, F-H in F 570
  formed: C-F in OC(=CF)CC1CCC1 519, H-H in [H][H] 435

C=C(O)CCC#N + ClCl -> C=C(O)CC(Cl)C#N + Cl: ΔH -100 kJ/mol
  broken: C-H in C=C(O)CCC#N 391, Cl-Cl in ClCl 242
  formed: C-Cl in C=C(O)CC(Cl)C#N 302, H-Cl in Cl 431